Calculated effects of one substituent (isolated molecules, 298.15 K, ±0.02 eV)

Bond dissociation enthalpy:

substituent: molecule | product | bond dissociation enthalpy (eV)
propynyl: CC#CC(CC=O)CS(C)(=O)=O | CC#C[C](CC=O)CS(C)(=O)=O + [H] | 3.650
4-pyridyl: CS(=O)(=O)CC(CC=O)c1ccncc1 | CS(=O)(=O)C[C](CC=O)c1ccncc1 + [H] | 3.765
hydroxy: CS(=O)(=O)CC(O)CC=O | CS(=O)(=O)C[C](O)CC=O + [H] | 3.982
dimethylphosphino: CP(C)C(CC=O)CS(C)(=O)=O | CP(C)[C](CC=O)CS(C)(=O)=O + [H] | 4.020
bromo: CS(=O)(=O)CC(Br)CC=O | CS(=O)(=O)C[C](Br)CC=O + [H] | 4.135
methyl: CC(CC=O)CS(C)(=O)=O | C[C](CC=O)CS(C)(=O)=O + [H] | 4.146
aminomethyl: CS(=O)(=O)CC(CN)CC=O | CS(=O)(=O)C[C](CN)CC=O + [H] | 4.157
H: CS(=O)(=O)CCCC=O | CS(=O)(=O)C[CH]CC=O + [H] | 4.281

dimethylphosphino: CCc1cccc(P(C)C)c1 | CCc1c[c]cc(P(C)C)c1 + [H] | 4.856
cyclopropyl: CCc1cccc(C2CC2)c1 | CCc1c[c]cc(C2CC2)c1 + [H] | 4.870
phenyl: CCc1cccc(-c2ccccc2)c1 | CCc1c[c]cc(-c2ccccc2)c1 + [H] | 4.876
hydroxy: CCc1cccc(O)c1 | CCc1c[c]cc(O)c1 + [H] | 4.879
acetamido: CCc1cccc(NC(C)=O)c1 | CCc1c[c]cc(NC(C)=O)c1 + [H] | 4.884
nitrosooxy: CCc1cccc(ON=O)c1 | CCc1c[c]cc(ON=O)c1 + [H] | 4.891
methylsulfonyloxy: CCc1cccc(OS(C)(=O)=O)c1 | CCc1c[c]cc(OS(C)(=O)=O)c1 + [H] | 4.899
cyano: CCc1cccc(C#N)c1 | CCc1c[c]cc(C#N)c1 + [H] | 4.908

Deprotonation enthalpy:

substituent: molecule | product | deprotonation enthalpy (eV)
nitro: O=C(O)CC#CC[N+](=O)[O-] | O=C(O)CC#C[CH-][N+](=O)[O-] | 14.149
formyl: O=CCC#CCC(=O)O | O=C[CH-]C#CCC(=O)O | 14.385
acetyl: CC(=O)CC#CCC(=O)O | CC(=O)[CH-]C#CCC(=O)O | 14.518
carboxy: O=C(O)CC#CCC(=O)O | O=C(O)[CH-]C#CCC(=O)O | 14.638
cyano: N#CCC#CCC(=O)O | N#C[CH-]C#CCC(=O)O | 14.644
methylsulfonyl: CS(=O)(=O)CC#CCC(=O)O | CS(=O)(=O)[CH-]C#CCC(=O)O | 14.749
methoxycarbonyl: COC(=O)CC#CCC(=O)O | COC(=O)[CH-]C#CCC(=O)O | 14.782
carbamoyl: NC(=O)CC#CCC(=O)O | NC(=O)[CH-]C#CCC(=O)O | 15.479